Computed forces (±9 meV/Å), one bond to hydrogen stretched or pressed. Atoms in the order of the SMILES, hydrogens last

| molecule | bond | relaxed length (Å) | length (Å) | force on H, away from its neighbour (meV/Å) | energy above the relaxed shape (meV) |
| --- | --- | --- | --- | --- | --- |
| O=C(O)C/C=C/C[SiH3] | Si8–H17 | 1.477 | 1.773 | -2859 | 524 |
| C#CC[SiH2]OCF | Si4–H12 | 1.467 | 1.290 | 5057 | 391 |
| C=C(C)/C=N/OC(=O)CF | C1–H11 | 1.082 | 0.952 | 6664 | 380 |
| C=COC/C=C\OC(F)(F)F | C1–H12 | 1.078 | 1.294 | -4294 | 567 |
| CC(C)CC(=O)/C=C(\O)CF | C1–H13 | 1.088 | 0.959 | 6368 | 363 |
| CC(C)(C)/C(O)=C/C(=O)CCCl | C10–H24 | 1.093 | 1.201 | -2603 | 157 |
| CC(=O)CC(=O)C[C@@H](O)P(C)C | C11–H23 | 1.091 | 1.309 | -3847 | 516 |
| C#CC(=O)C[SiH3] | C1–H7 | 1.062 | 0.934 | 7376 | 415 |